**Effects of one substituent (calculated, isolated molecules, 298.15 K, ±0.5 kcal/mol)**

Bond dissociation enthalpy

| substituent | molecule | product | bond dissociation enthalpy (kcal/mol) |
| --- | --- | --- | --- |
| bromo | CC(=O)OC(CBr)c1ccccc1 | CC([O])=O + BrC[CH]c1ccccc1 | 75.6 |
| methylsulfonyl | CC(=O)OC(CS(C)(=O)=O)c1ccccc1 | CC([O])=O + CS(=O)(=O)C[CH]c1ccccc1 | 76.2 |
| mercapto | CC(=O)OC(CS)c1ccccc1 | CC([O])=O + SC[CH]c1ccccc1 | 77.3 |
| methylthio | CSCC(OC(C)=O)c1ccccc1 | CSC[CH]c1ccccc1 + CC([O])=O | 77.3 |
| H | CC(=O)OC(C)c1ccccc1 | CC([O])=O + C[CH]c1ccccc1 | 77.7 |
| methoxy | COCC(OC(C)=O)c1ccccc1 | COC[CH]c1ccccc1 + CC([O])=O | 78.2 |
| dimethylamino | CC(=O)OC(CN(C)C)c1ccccc1 | CC([O])=O + CN(C)C[CH]c1ccccc1 | 78.2 |

| substituent | molecule | product | bond dissociation enthalpy (kcal/mol) |
| --- | --- | --- | --- |
| dihydroxyboryl | N#CCCC(CO)B(O)O | N#CC[CH]C(CO)B(O)O + [H] | 97.7 |
| H | N#CCCCCO | N#CC[CH]CCO + [H] | 99.2 |
| methyl | CC(CO)CCC#N | CC([CH]CC#N)CO + [H] | 99.2 |
| methoxy | COC(CO)CCC#N | COC([CH]CC#N)CO + [H] | 99.6 |
| isopropenyl | C=C(C)C(CO)CCC#N | C=C(C)C([CH]CC#N)CO + [H] | 100.3 |
| 4-aminophenyl | N#CCCC(CO)c1ccc(N)cc1 | N#CC[CH]C(CO)c1ccc(N)cc1 + [H] | 100.5 |

Deprotonation enthalpy

| substituent | molecule | product | deprotonation enthalpy (kcal/mol) |
| --- | --- | --- | --- |
| nitro | N#CCSC[N+](=O)[O-] | N#CCS[CH-][N+](=O)[O-] | 335.0 |
| formyl | N#CCSCC=O | N#CCS[CH-]C=O | 341.0 |
| methylsulfonyl | CS(=O)(=O)CSCC#N | CS(=O)(=O)[CH-]SCC#N | 342.5 |
| acetyl | CC(=O)CSCC#N | CC(=O)[CH-]SCC#N | 344.0 |
| carboxy | N#CCSCC(=O)O | N#CCS[CH-]C(=O)O | 344.1 |
| cyano | N#CCSCC#N | N#C[CH-]SCC#N | 344.5 |
| methoxycarbonyl | COC(=O)CSCC#N | COC(=O)[CH-]SCC#N | 348.0 |
| carbamoyl | N#CCSCC(N)=O | N#CCS[CH-]C(N)=O | 348.2 |